# Calculated conformers (isolated molecules, atoms numbered as in the SMILES, hydrogens last, ±0.4 kJ/mol)

## NS(=O)(=O)[C@@H]1CC[C@@H](NC(=O)[C@@]23CCCO[C@@H]2CSC3)O1

| conformer | shape | relative energy (kJ/mol) |
| --- | --- | --- |
| 1 | H22-N1-S2-O3 150°; N1-S2-C5-C6 175°; C7-C8-N9-C10 -156°; C8-N9-C10-O11 5°; N9-C10-C12-C13 -97°; C10 on C12 axial; C20 on C12 equatorial; C18 on C17 axial; hydrogen bond N9-H···O16 2.02 Å | 0.0 |
| 2 | H22-N1-S2-O3 -6°; N1-S2-C5-C6 58°; C7-C8-N9-C10 -80°; C8-N9-C10-O11 10°; N9-C10-C12-C13 -179° | 17.9 |
| 3 | H22-N1-S2-O3 140°; N1-S2-C5-C6 176°; C7-C8-N9-C10 62°; C8-N9-C10-O11 -10°; N9-C10-C12-C13 22°; C10 on C12 axial; C20 on C12 equatorial; C18 on C17 axial | 19.8 |
| 4 | H22-N1-S2-O3 144°; N1-S2-C5-C6 176°; C7-C8-N9-C10 -82°; C8-N9-C10-O11 8°; N9-C10-C12-C13 177° | 21.2 |

## NS(=O)(=O)[C@@H]1CC[C@@H](NC(=O)[C@]23CCCO[C@@H]2CSC3)O1

| conformer | shape | relative energy (kJ/mol) |
| --- | --- | --- |
| 1 | H22-N1-S2-O3 142°; N1-S2-C5-C6 175°; C7-C8-N9-C10 -78°; C8-N9-C10-O11 4°; N9-C10-C12-C13 100°; C10 on C12 axial; C20 on C12 equatorial; C18 on C17 equatorial; hydrogen bond N9-H···O16 1.99 Å | 0.0 |
| 2 | H22-N1-S2-O3 -4°; N1-S2-C5-C6 -65°; C7-C8-N9-C10 53°; C8-N9-C10-O11 -13°; N9-C10-C12-C13 90°; C10 on C12 axial; C20 on C12 equatorial; C18 on C17 equatorial; hydrogen bond N9-H···O16 1.95 Å | 4.8 |
| 3 | H22-N1-S2-O3 -128°; N1-S2-C5-C6 -68°; C7-C8-N9-C10 -81°; C8-N9-C10-O11 6°; N9-C10-C12-C13 -168°; C10 on C12 axial; C20 on C12 equatorial; C18 on C17 equatorial | 22.6 |
| 4 | H22-N1-S2-O3 6°; N1-S2-C5-C6 -68°; C7-C8-N9-C10 -151°; C8-N9-C10-O11 16°; N9-C10-C12-C13 -158°; C10 on C12 axial; C20 on C12 equatorial; C18 on C17 equatorial | 23.4 |
| 5 | H22-N1-S2-O3 4°; N1-S2-C5-C6 -65°; C7-C8-N9-C10 62°; C8-N9-C10-O11 -9°; N9-C10-C12-C13 -173°; C10 on C12 axial; C20 on C12 equatorial; C18 on C17 equatorial | 24.1 |

## NS(=O)(=O)[C@@H]1CC[C@@H](NC(=O)[C@]23CCCO[C@H]2CSC3)O1

| conformer | shape | relative energy (kJ/mol) |
| --- | --- | --- |
| 1 | H22-N1-S2-O3 -44°; N1-S2-C5-C6 168°; C7-C8-N9-C10 -80°; C8-N9-C10-O11 8°; N9-C10-C12-C13 -137°; C10 on C12 equatorial; C20 on C12 axial; C18 on C17 equatorial | 0.0 |
| 2 | H22-N1-S2-O3 -173°; N1-S2-C5-C6 173°; C7-C8-N9-C10 52°; C8-N9-C10-O11 -6°; N9-C10-C12-C13 96°; C10 on C12 axial; C20 on C12 equatorial; C18 on C17 axial; hydrogen bond N9-H···O16 2.02 Å | 1.8 |
| 3 | H22-N1-S2-O3 -176°; N1-S2-C5-C6 164°; C7-C8-N9-C10 -163°; C8-N9-C10-O11 9°; N9-C10-C12-C13 106°; C10 on C12 axial; C20 on C12 equatorial; C18 on C17 axial; hydrogen bond N9-H···O16 2.03 Å | 2.6 |
| 4 | H22-N1-S2-O3 151°; N1-S2-C5-C6 173°; C7-C8-N9-C10 -163°; C8-N9-C10-O11 11°; N9-C10-C12-C13 105°; C10 on C12 axial; C20 on C12 equatorial; C18 on C17 axial; hydrogen bond N9-H···O16 2.02 Å | 4.4 |
| 5 | H22-N1-S2-O3 -43°; N1-S2-C5-C6 174°; C7-C8-N9-C10 53°; C8-N9-C10-O11 -8°; N9-C10-C12-C13 99°; C10 on C12 equatorial; C20 on C12 axial; C18 on C17 equatorial | 10.3 |

## NS(=O)(=O)[C@@H]1CC[C@@H](NC(=O)Nc2cnc3ccccc3c2)C1

| conformer | shape | relative energy (kJ/mol) |
| --- | --- | --- |
| 1 | H24-N1-S2-O3 8°; N1-S2-C5-C6 -65°; C7-C8-N9-C10 -170°; C8-N9-C10-O11 -9°; N9-C10-N12-C13 177° | 0.0 |
| 2 | H24-N1-S2-O3 133°; N1-S2-C5-C6 -65°; C7-C8-N9-C10 -170°; C8-N9-C10-O11 -10°; N9-C10-N12-C13 -177° | 0.1 |
| 3 | H24-N1-S2-O3 131°; N1-S2-C5-C6 -179°; C7-C8-N9-C10 -174°; C8-N9-C10-O11 9°; N9-C10-N12-C13 179° | 1.6 |
| 4 | H24-N1-S2-O3 -129°; N1-S2-C5-C6 -58°; C7-C8-N9-C10 -72°; C8-N9-C10-O11 -8°; N9-C10-N12-C13 -179° | 1.6 |
| 5 | H24-N1-S2-O3 -127°; N1-S2-C5-C6 57°; C7-C8-N9-C10 -72°; C8-N9-C10-O11 -7°; N9-C10-N12-C13 177° | 3.4 |

## NS(=O)(=O)[C@@H]1CC[C@H](NC(=O)Nc2cnc3ccccc3c2)C1

| conformer | shape | relative energy (kJ/mol) |
| --- | --- | --- |
| 1 | H24-N1-S2-O3 3°; N1-S2-C5-C6 -58°; C7-C8-N9-C10 72°; C8-N9-C10-O11 9°; N9-C10-N12-C13 -179°; hydrogen bond N9-H···O3 2.02 Å | 0.0 |
| 2 | H24-N1-S2-O3 -2°; N1-S2-C5-C6 -177°; C7-C8-N9-C10 72°; C8-N9-C10-O11 10°; N9-C10-N12-C13 -178°; hydrogen bond N9-H···O4 2.00 Å | 0.6 |
| 3 | H24-N1-S2-O3 129°; N1-S2-C5-C6 -57°; C7-C8-N9-C10 80°; C8-N9-C10-O11 8°; N9-C10-N12-C13 9°; hydrogen bond N9-H···O3 2.11 Å | 4.3 |
| 4 | H24-N1-S2-O3 1°; N1-S2-C5-C6 -60°; C7-C8-N9-C10 84°; C8-N9-C10-O11 12°; N9-C10-N12-C13 -179°; hydrogen bond N9-H···O3 2.10 Å | 10.3 |
| 5 | H24-N1-S2-O3 126°; N1-S2-C5-C6 178°; C7-C8-N9-C10 170°; C8-N9-C10-O11 -9°; N9-C10-N12-C13 178° | 15.3 |

## NS(=O)(=O)[C@@H]1CC[C@H](NCc2cocn2)NC1

| conformer | shape | relative energy (kJ/mol) |
| --- | --- | --- |
| 1 | H18-N1-S2-O3 5°; N1-S2-C5-C6 -64°; C7-C8-N9-C10 173°; C8-N9-C10-C11 81°; N9-C10-C11-C12 97°; S2 on C5 equatorial; N9 on C8 axial; hydrogen bond N16-H···N15 2.17 Å | 0.0 |
| 2 | H18-N1-S2-O3 -133°; N1-S2-C5-C6 -174°; C7-C8-N9-C10 170°; C8-N9-C10-C11 -170°; N9-C10-C11-C12 -123° | 18.0 |
| 3 | H18-N1-S2-O3 6°; N1-S2-C5-C6 179°; C7-C8-N9-C10 165°; C8-N9-C10-C11 -171°; N9-C10-C11-C12 -123° | 18.3 |
| 4 | H18-N1-S2-O3 -125°; N1-S2-C5-C6 177°; C7-C8-N9-C10 159°; C8-N9-C10-C11 98°; N9-C10-C11-C12 111°; hydrogen bond N16-H···N15 2.14 Å | 20.5 |
| 5 | H18-N1-S2-O3 -1°; N1-S2-C5-C6 -64°; C7-C8-N9-C10 -72°; C8-N9-C10-C11 -77°; N9-C10-C11-C12 151°; S2 on C5 equatorial; N9 on C8 axial | 24.4 |